Enthalpies of isomers of C16H21N3O4 (computed, isolated molecules, 298.15 K, ±0.3 kcal/mol):

isomer,enthalpy above the lowest of these (kcal/mol)
CC(=O)N[C@@H]1CCCC[C@@](C(=O)Nc2ccccc2)([N+](=O)[O-])C1,4.6
CC(=O)N[C@@H]1CCCC[C@](C(=O)Nc2ccccc2)([N+](=O)[O-])C1,0.0